**Reaction enthalpies from bond strengths, calculated (isolated molecules, 298.15 K, bond dissociation enthalpies in kcal/mol, ±0.7 kcal/mol)**

O=[N+]([O-])c1cccc(Cc2ccccc2)c1 + CCl → Cc1ccc(Cc2cccc([N+](=O)[O-])c2)cc1 + Cl
Broken: C-H in O=[N+]([O-])c1cccc(Cc2ccccc2)c1 113.0, C-Cl in CCl 83.6
Formed: C-C in Cc1ccc(Cc2cccc([N+](=O)[O-])c2)cc1 103.6, H-Cl in Cl 103.0
ΔH = 196.6 - 206.6 = -10.0 kcal/mol